**Reaction enthalpies from bond strengths (computed, gas phase, 298.15 K, bond dissociation enthalpies in kJ/mol, ±2 kJ/mol)**

O=CCC=Cc1cccc(CO)c1 + hydrogen bromide (Br) -> OCc1cccc(Br)c1 + C=CCC=O: ΔH 45.6 kJ/mol
  broken: C-C in O=CCC=Cc1cccc(CO)c1 488.2, Br-H in hydrogen bromide (Br) 364.7
  formed: C-Br in OCc1cccc(Br)c1 343.0, C-H in C=CCC=O 464.3

C#CCNC(=O)C(N)C(N)=O + hydrogen chloride (Cl) -> chloromethylacetylene (C#CCCl) + NC(=O)C(N)C(N)=O: ΔH 16.6 kJ/mol
  broken: C-N in C#CCNC(=O)C(N)C(N)=O 354.6, Cl-H in hydrogen chloride (Cl) 431.1
  formed: C-Cl in chloromethylacetylene (C#CCCl) 291.3, N-H in NC(=O)C(N)C(N)=O 477.8

C=CCOC(=O)C(O)C=O + hydrogen chloride (Cl) -> O=CC(O)Cl + C=CCOC=O: ΔH 37.2 kJ/mol
  broken: C-C in C=CCOC(=O)C(O)C=O 292.9, Cl-H in hydrogen chloride (Cl) 431.1
  formed: C-Cl in O=CC(O)Cl 272.7, C-H in C=CCOC=O 414.1

C=CC=C(CC#N)C(=O)P(C)C + chlorine (ClCl) -> C=CC=C(C(=O)P(C)C)C(Cl)C#N + hydrogen chloride (Cl): ΔH -95.0 kJ/mol
  broken: C-H in C=CC=C(CC#N)C(=O)P(C)C 340.0, Cl-Cl in chlorine (ClCl) 242.0
  formed: C-Cl in C=CC=C(C(=O)P(C)C)C(Cl)C#N 245.9, H-Cl in hydrogen chloride (Cl) 431.1